Reaction enthalpies from bond strengths, calculated (gas phase, 298.15 K, bond dissociation enthalpies in kcal/mol, from a machine-learned potential, ±0.5 kcal/mol)

C=CCOCC=COC(F)(F)F + [H][H] -> CC=COC(F)(F)F + C=CCO; broken C-O in C=CCOCC=COC(F)(F)F 70.1, H-H in [H][H] 104.1; formed C-H in CC=COC(F)(F)F 87.1, O-H in C=CCO 105.6; ΔH 174.2 - 192.7 = -18.5 kcal/mol